Reaction thermochemistry, computed (gas phase, 298.15 K, machine-learned potential, ±0.6 kcal/mol)

| reaction | type | reaction enthalpy (kcal/mol) | Gibbs energy of reaction (kcal/mol) |
| --- | --- | --- | --- |
| NCC1CCC(N)CC1 + methane, C ⇌ CC1CCC(N)CC1 + methylamine, CN | exchange of groups with methane | 4.1 | 2.3 |
| NCC1CCC(N)CC1 + chlorine, ClCl ⇌ NC1CCC(C(N)Cl)CC1 + hydrogen chloride, Cl | chlorination of a saturated carbon | -36.2 | -35.4 |
| NCC1CCC(N)CC1 + chlorine, ClCl ⇌ NCC1CCC(N)CC1Cl + hydrogen chloride, Cl | chlorination of a saturated carbon | -32.6 | -31.7 |
| CC1CCNC1[N+](=O)[O-] + chlorine, ClCl ⇌ CC1CCNC1(Cl)[N+](=O)[O-] + hydrogen chloride, Cl | chlorination of a saturated carbon | -26.6 | -25.8 |
| CC1CCNC1[N+](=O)[O-] + chlorine, ClCl ⇌ CC1CC(Cl)NC1[N+](=O)[O-] + hydrogen chloride, Cl | chlorination of a saturated carbon | -33.6 | -32.8 |
| CC1CCNC1[N+](=O)[O-] + 3 hydrogen, [H][H] ⇌ CC1CCNC1N + 2 water, O | reduction of the nitro group with hydrogen | -100.4 | -97.4 |
| CCC(C)(C)CC1CC1 + hydrogen, [H][H] ⇌ CCC(C)(C)CC(C)C | opening of the three-membered ring with hydrogen | -34.9 | -26.9 |
| CCC(C)(C)CC1CC1 + hydrogen, [H][H] ⇌ CCCCC(C)(C)CC | opening of the three-membered ring with hydrogen | -35.2 | -27.5 |
| CCC(C)(C)CC1CC1 + methane, C ⇌ methylcyclopropane, CC1CC1 + CCC(C)(C)C | exchange of groups with methane | 2.3 | -0.2 |
| CCC(C)(C)CC1CC1 + chlorine, ClCl ⇌ CCC(C)(C)CC1CC1Cl + hydrogen chloride, Cl | chlorination of a saturated carbon | -29.1 | -28.5 |
| CCC(C)(C)CC1CC1 + chlorine, ClCl ⇌ CC(C)(CCCl)CC1CC1 + hydrogen chloride, Cl | chlorination of a saturated carbon | -28.7 | -28.3 |
| CCC(C)(C)CC1CC1 + methane, C ⇌ CCC(C)C + ethylcyclopropane, CCC1CC1 | exchange of groups with methane | 4.2 | 1.2 |
| C=C(C)C(C)=O + water, O ⇌ CC(=O)C(C)(C)O | addition of water to the C=C bond | -12.6 | -1.3 |
| C=C(C)C(C)=O + hydrogen bromide, Br ⇌ CC(=O)C(C)CBr | addition of hydrogen bromide to the C=C bond | -13.5 | -3.0 |
| C=C(C)C(C)=O + hydrogen bromide, Br ⇌ CC(=O)C(C)(C)Br | addition of hydrogen bromide to the C=C bond | -15.7 | -4.7 |
| C=C(C)C(C)=O + water, O ⇌ CC(=O)C(C)CO | addition of water to the C=C bond | -7.0 | 4.3 |
| C=C(C)C(C)=O + hydrogen chloride, Cl ⇌ CC(=O)C(C)(C)Cl | addition of hydrogen chloride to the C=C bond | -13.6 | -2.8 |
| C=C(C)C(C)=O + hydrogen chloride, Cl ⇌ CC(=O)C(C)CCl | addition of hydrogen chloride to the C=C bond | -11.2 | -0.8 |
| C=C(C)C(C)=O + hydrogen, [H][H] ⇌ CC(=O)C(C)C | hydrogenation of the C=C bond | -26.8 | -18.4 |
| C=C(C)C(C)=O + chlorine, ClCl ⇌ C=C(CCl)C(C)=O + hydrogen chloride, Cl | chlorination of a saturated carbon | -26.8 | -26.3 |
| CCC(C)c1cccs1 + nitric acid, O[N+](=O)[O-] ⇌ CCC(C)c1sccc1[N+](=O)[O-] + water, O | nitration of the aromatic ring with nitric acid | -28.8 | -27.0 |
| CCC(C)c1cccs1 + methane, C ⇌ butane, CCCC + 2-methylthiophene, Cc1cccs1 | exchange of groups with methane | 4.8 | 2.4 |
| CCC(C)c1cccs1 + nitric acid, O[N+](=O)[O-] ⇌ CCC(C)c1cc([N+](=O)[O-])cs1 + water, O | nitration of the aromatic ring with nitric acid | -29.7 | -28.3 |
| CCC(C)c1cccs1 + chlorine, ClCl ⇌ CCC(CCl)c1cccs1 + hydrogen chloride, Cl | chlorination of a saturated carbon | -28.1 | -27.7 |
| CCC(C)c1cccs1 + chlorine, ClCl ⇌ CC(CCCl)c1cccs1 + hydrogen chloride, Cl | chlorination of a saturated carbon | -29.6 | -28.8 |
| CCC(C)c1cccs1 + chlorine, ClCl ⇌ CCC(C)c1ccc(Cl)s1 + hydrogen chloride, Cl | chlorination of the aromatic ring | -25.6 | -25.3 |
| CCC(C)c1cccs1 + chlorine, ClCl ⇌ CCC(C)c1sccc1Cl + hydrogen chloride, Cl | chlorination of the aromatic ring | -27.7 | -27.0 |
| BrC1CCN=N1 ⇌ C1=CN=NC1 + hydrogen bromide, Br | loss of hydrogen bromide | 11.4 | 0.9 |
| BrC1CCN=N1 + chlorine, ClCl ⇌ ClC1(Br)CCN=N1 + hydrogen chloride, Cl | chlorination of a saturated carbon | -25.5 | -24.9 |
| BrC1CCN=N1 + ammonia, N ⇌ NC1CCN=N1 + hydrogen bromide, Br | exchange of bromine for amino | -0.2 | 0.4 |
| BrC1CCN=N1 + hydrogen chloride, Cl ⇌ ClC1CCN=N1 + hydrogen bromide, Br | exchange of bromine for chlorine | 2.1 | 2.0 |
| BrC1CCN=N1 + chlorine, ClCl ⇌ ClC1CN=NC1Br + hydrogen chloride, Cl | chlorination of a saturated carbon | -27.7 | -27.1 |
| CC(C)(C)C1NC1Cl ⇌ CC(C)(C)C1=CN1 + hydrogen chloride, Cl | loss of hydrogen chloride | 50.4 | 38.5 |
| CC(C)(C)C1NC1Cl + water, O ⇌ CC(C)(C)C1NC1O + hydrogen chloride, Cl | exchange of chlorine for hydroxyl | 2.7 | 3.3 |
| CC(C)(C)C1NC1Cl + methane, C ⇌ ethane, CC + CC(C)C1NC1Cl | exchange of groups with methane | 4.9 | 3.4 |
| CC(C)(C)C1NC1Cl + methane, C ⇌ isobutane, CC(C)C + CC1NC1Cl | exchange of groups with methane | 5.3 | 3.4 |
| CC(C)(C)C1NC1Cl + chlorine, ClCl ⇌ CC(C)(C)C1NC1(Cl)Cl + hydrogen chloride, Cl | chlorination of a saturated carbon | -24.2 | -23.4 |
| CC(C)(C)C1NC1Cl + chlorine, ClCl ⇌ CC(C)(C)C1(Cl)NC1Cl + hydrogen chloride, Cl | chlorination of a saturated carbon | -28.0 | -26.9 |
| NCc1cc(CN)on1 + methane, C ⇌ methylamine, CN + Cc1cc(CN)on1 | exchange of groups with methane | 3.5 | 1.4 |
| NCc1cc(CN)on1 + chlorine, ClCl ⇌ NCc1cc(C(N)Cl)on1 + hydrogen chloride, Cl | chlorination of a saturated carbon | -31.7 | -30.9 |
| NCc1cc(CN)on1 + nitric acid, O[N+](=O)[O-] ⇌ NCc1noc(CN)c1[N+](=O)[O-] + water, O | nitration of the aromatic ring with nitric acid | -26.9 | -24.9 |
| NCc1cc(CN)on1 + chlorine, ClCl ⇌ NCc1cc(C(N)Cl)no1 + hydrogen chloride, Cl | chlorination of a saturated carbon | -32.6 | -31.7 |
| NCc1cc(CN)on1 + chlorine, ClCl ⇌ NCc1noc(CN)c1Cl + hydrogen chloride, Cl | chlorination of the aromatic ring | -25.8 | -25.5 |
| NCc1cc(CN)on1 + methane, C ⇌ methylamine, CN + Cc1cc(CN)no1 | exchange of groups with methane | 3.3 | 1.2 |
| CN(C)c1ccoc1 + nitric acid, O[N+](=O)[O-] ⇌ CN(C)c1cocc1[N+](=O)[O-] + water, O | nitration of the aromatic ring with nitric acid | -25.1 | -23.3 |
| CN(C)c1ccoc1 + nitric acid, O[N+](=O)[O-] ⇌ CN(C)c1ccoc1[N+](=O)[O-] + water, O | nitration of the aromatic ring with nitric acid | -24.7 | -23.6 |
| CN(C)c1ccoc1 + chlorine, ClCl ⇌ CN(CCl)c1ccoc1 + hydrogen chloride, Cl | chlorination of a saturated carbon | -33.3 | -32.9 |
| CN(C)c1ccoc1 + chlorine, ClCl ⇌ CN(C)c1ccoc1Cl + hydrogen chloride, Cl | chlorination of the aromatic ring | -24.9 | -24.5 |
| CN(C)c1ccoc1 + chlorine, ClCl ⇌ CN(C)c1cocc1Cl + hydrogen chloride, Cl | chlorination of the aromatic ring | -25.6 | -24.9 |
| CN(C)c1cnsc1 + nitric acid, O[N+](=O)[O-] ⇌ CN(C)c1cnsc1[N+](=O)[O-] + water, O | nitration of the aromatic ring with nitric acid | -22.0 | -20.4 |
| CN(C)c1cnsc1 + chlorine, ClCl ⇌ CN(C)c1cnsc1Cl + hydrogen chloride, Cl | chlorination of the aromatic ring | -23.7 | -23.0 |
| CN(C)c1cnsc1 + chlorine, ClCl ⇌ CN(CCl)c1cnsc1 + hydrogen chloride, Cl | chlorination of a saturated carbon | -32.7 | -32.1 |
| CN(C)c1cnsc1 + chlorine, ClCl ⇌ CN(C)c1csnc1Cl + hydrogen chloride, Cl | chlorination of the aromatic ring | -28.5 | -27.5 |
| CN(C)c1cnsc1 + nitric acid, O[N+](=O)[O-] ⇌ CN(C)c1csnc1[N+](=O)[O-] + water, O | nitration of the aromatic ring with nitric acid | -23.0 | -21.5 |
| CC(=O)OCC#CCN + chlorine, ClCl ⇌ CC(=O)OC(Cl)C#CCN + hydrogen chloride, Cl | chlorination of a saturated carbon | -27.2 | -26.7 |
| CC(=O)OCC#CCN + water, O ⇌ acetic acid, CC(=O)O + NCC#CCO | hydrolysis of the C(=O)-O bond | 3.2 | 1.5 |
| CC(=O)OCC#CCN + methane, C ⇌ CC#CCOC(C)=O + methylamine, CN | exchange of groups with methane | 3.0 | 0.5 |
| CC(=O)OCC#CCN + chlorine, ClCl ⇌ CC(=O)OCC#CC(N)Cl + hydrogen chloride, Cl | chlorination of a saturated carbon | -30.9 | -29.9 |
| CC(=O)OCC#CCN + hydrogen, [H][H] ⇌ CC(=O)OCC=CCN | hydrogenation of the C#C bond to C=C | -42.1 | -32.0 |
| NCc1nc(N)co1 + methane, C ⇌ methylamine, CN + Cc1nc(N)co1 | exchange of groups with methane | 3.5 | 1.6 |
| NCc1nc(N)co1 + nitric acid, O[N+](=O)[O-] ⇌ NCc1nc(N)c([N+](=O)[O-])o1 + water, O | nitration of the aromatic ring with nitric acid | -31.1 | -29.4 |
| NCc1nc(N)co1 + chlorine, ClCl ⇌ Nc1coc(C(N)Cl)n1 + hydrogen chloride, Cl | chlorination of a saturated carbon | -31.9 | -30.9 |
| NCc1nc(N)co1 + chlorine, ClCl ⇌ NCc1nc(N)c(Cl)o1 + hydrogen chloride, Cl | chlorination of the aromatic ring | -26.2 | -25.7 |